A relaxed molecule: calculated positions (Å); atoms in the order of the SMILES, hydrogens last

atom x y z
N1 0.83 -3.83 -0.67
C2 0.15 -3.06 -1.71
C3 0.50 -1.59 -1.57
C4 -0.03 -1.00 -0.30
O5 -0.71 -1.54 0.52
O6 0.44 0.30 -0.14
C7 -0.34 1.22 0.52
O8 -1.53 1.15 0.56
C9 0.54 2.28 1.12
C10 -0.07 3.63 1.48
N11 -1.39 3.66 1.72
O12 0.66 4.60 1.59
H13 0.79 -4.82 -0.88
H14 0.36 -3.70 0.21
H15 0.51 -3.41 -2.68
H16 -0.94 -3.18 -1.69
H17 1.58 -1.45 -1.58
H18 0.08 -1.00 -2.39
H19 0.96 1.86 2.03
H20 1.39 2.47 0.46
H21 -1.80 4.55 1.92
H22 -1.97 2.87 1.47

Bonds of each atom but hydrogen, with their lengths:
N1: C2 1.46, H13 1.01, H14 1.01
C2: N1 1.46, C3 1.52, H15 1.09, H16 1.10
C3: C2 1.52, C4 1.50, H17 1.09, H18 1.09
C4: C3 1.50, O5 1.19, O6 1.39
O5: C4 1.19
O6: C4 1.39, C7 1.37
C7: O6 1.37, O8 1.19, C9 1.50
O8: C7 1.19
C9: C7 1.50, C10 1.52, H19 1.09, H20 1.09
C10: C9 1.52, N11 1.34, O12 1.22
N11: C10 1.34, H21 1.00, H22 1.01
O12: C10 1.22

Double bonds: C4=O5, C7=O8, C10=O12

SMILES: NCCC(=O)OC(=O)CC(N)=O